Computed geometry (gas phase, Å, at the energy minimum)

CC(=O)OC=C(C1CC1)C1CC1, C10H14O2:

Rotational constants (GHz): 1.226, 0.625, 0.439

26
C10H14O2
C 2.425 2.368 -2.175
C 1.503 1.190 -2.225
O 1.247 0.537 -3.199
O 0.980 0.955 -0.993
C 0.099 -0.107 -0.881
C -0.430 -0.443 0.296
C -0.191 0.280 1.572
C -0.121 1.775 1.648
C -1.330 1.061 2.184
C -1.305 -1.639 0.401
C -0.701 -2.951 0.839
C -1.225 -2.787 -0.561
H 3.184 2.210 -1.412
H 1.861 3.258 -1.900
H 2.886 2.506 -3.145
H -0.105 -0.620 -1.806
H 0.416 -0.266 2.284
H -0.235 2.323 0.727
H 0.568 2.209 2.356
H -2.241 1.133 1.608
H -1.466 1.006 3.253
H -2.286 -1.435 0.812
H 0.372 -2.974 0.960
H -1.258 -3.566 1.529
H -2.147 -3.285 -0.817
H -0.499 -2.740 -1.358

CC(C)(C)CN(C[C@H](O)c1cnn[nH]1)c1cnccn1, C13H20N6O:

Rotational constants (GHz): 0.456, 0.240, 0.166

40
C13H20N6O
C -2.392 1.471 -0.141
C -1.397 1.521 1.014
C -0.199 2.378 0.615
C -2.065 2.134 2.243
C -0.943 0.108 1.411
N -0.286 -0.671 0.365
C 1.176 -0.638 0.343
C 1.823 -0.256 -1.001
O 2.135 -1.378 -1.799
C 3.114 0.465 -0.772
C 3.498 1.571 -0.053
N 4.833 1.769 -0.233
N 5.294 0.842 -1.025
N 4.259 0.058 -1.351
C -0.935 -1.712 -0.242
C -2.335 -1.930 -0.122
N -2.942 -2.950 -0.695
C -2.190 -3.792 -1.422
C -0.840 -3.573 -1.577
N -0.209 -2.542 -0.998
H -1.972 0.949 -1.002
H -2.651 2.482 -0.455
H -3.316 0.969 0.150
H -0.520 3.400 0.416
H 0.544 2.412 1.415
H 0.280 2.002 -0.288
H -1.365 2.202 3.078
H -2.421 3.139 2.021
H -2.921 1.538 2.564
H -0.244 0.193 2.247
H -1.799 -0.450 1.791
H 1.590 -1.604 0.647
H 1.472 0.101 1.082
H 1.131 0.407 -1.532
H 1.390 -1.993 -1.667
H 2.914 2.229 0.564
H 4.370 -0.742 -1.951
H -2.964 -1.253 0.433
H -2.687 -4.629 -1.889
H -0.230 -4.228 -2.185

C#CCC(=O)/N=C\S(C)(=O)=O, C6H7NO3S:

Rotational constants (GHz): 1.554, 0.802, 0.646

18
C6H7NO3S
C -3.230 -1.079 -0.062
C -2.501 -0.384 -0.721
C -1.615 0.453 -1.519
C -0.498 1.136 -0.754
O 0.362 1.783 -1.296
N -0.603 1.106 0.652
C 0.096 0.365 1.388
S 1.250 -0.870 0.744
C 2.708 0.073 0.447
O 0.726 -1.299 -0.520
O 1.489 -1.797 1.807
H -3.871 -1.697 0.515
H -1.122 -0.135 -2.291
H -2.180 1.241 -2.019
H 0.025 0.401 2.471
H 2.472 0.839 -0.288
H 3.052 0.499 1.386
H 3.441 -0.633 0.060